Computed reaction enthalpies from bond strengths (isolated molecules, 298.15 K, bond dissociation enthalpies in kcal/mol, ±0.5 kcal/mol)

NC(CF)C(=O)O + C (methane) → CC(=O)O (acetic acid) + NCCF: ΔH 3.1 kcal/mol
  broken: C-C in NC(CF)C(=O)O 83.3, C-H in C (methane) 104.7
  formed: C-C in CC(=O)O (acetic acid) 93.8, C-H in NCCF 91.1